## Bond dissociation enthalpies of OC(O)(CC1CC1)C1CC1 (computed, gas phase, 298.15 K, machine-learned potential, ±0.02 eV)

| bond | radicals formed | bond dissociation enthalpy (eV) |
| --- | --- | --- |
| C-H | OC(O)(CC1CC1)C1[CH]C1 + hydrogen atom, [H] | 4.727 |
| C-H | OC(O)(CC1CC1)[C]1CC1 + hydrogen atom, [H] | 4.716 |
| C-H | OC(O)(CC1[CH]C1)C1CC1 + hydrogen atom, [H] | 4.709 |
| O-H | [O]C(O)(CC1CC1)C1CC1 + hydrogen atom, [H] | 4.671 |
| C-H | OC(O)(C[C]1CC1)C1CC1 + hydrogen atom, [H] | 4.646 |
| C-C | [CH2]C(O)(O)C1CC1 + [CH]1CC1 | 4.375 |
| C-O | hydroxyl radical, [OH] + O[C](CC1CC1)C1CC1 | 4.369 |
| C-C | O[C](O)CC1CC1 + [CH]1CC1 | 4.331 |
| C-H | OC(O)([CH]C1CC1)C1CC1 + hydrogen atom, [H] | 4.294 |
| C-C | O[C](O)C1CC1 + [CH2]C1CC1 | 3.792 |